Distorted molecules: calculated forces (eV/Å, ±0.009) and positions (Å); atoms in the order of the SMILES, hydrogens last

CP(C)C=C=CCN

Energy above the relaxed shape: 4.961 eV

atom Fx Fy Fz x y z
C1 -1.909 1.333 1.917 -0.507 1.239 2.389
P2 -2.617 2.447 2.998 1.049 0.037 1.915
C3 -3.314 3.380 7.064 0.077 -1.431 1.499
C4 -3.744 -11.410 -3.493 1.318 0.972 0.463
C5 -1.962 -1.502 -4.555 1.216 0.235 -0.667
C6 5.568 2.747 6.755 0.922 -0.570 -1.905
C7 0.023 3.255 3.122 -0.224 -0.488 -2.824
N8 0.214 2.208 -2.420 -1.356 0.267 -2.313
H9 0.689 -0.032 -2.116 -0.943 0.972 3.456
H10 2.096 -1.395 0.979 -1.451 1.425 1.677
H11 0.933 -1.623 -0.475 -0.337 2.362 2.601
H12 4.281 -5.462 -3.073 0.707 -2.025 1.130
H13 -3.126 0.967 -3.307 -0.782 -1.255 1.040
H14 2.382 0.710 -1.576 -0.511 -1.838 2.483
H15 4.196 9.491 0.084 1.677 1.804 0.438
H16 -2.161 0.981 -0.671 1.883 -1.236 -1.995
H17 -1.642 -4.308 -1.245 -0.528 -1.428 -2.784
H18 0.525 0.419 -2.395 0.079 -0.105 -3.725
H19 -0.843 -1.164 2.864 -1.559 -0.057 -1.441
H20 0.406 -1.045 -0.458 -1.227 1.287 -2.179

C#CCN(C)C(=O)CF

Energy above the relaxed shape: 4.415 eV

atom Fx Fy Fz x y z
C1 2.204 -4.076 4.588 -2.571 1.762 -1.068
C2 -3.889 5.248 -7.305 -2.127 0.956 -0.179
C3 4.940 -0.839 -1.033 -1.478 0.055 0.621
N4 -0.994 -1.675 0.335 0.030 -0.064 0.296
C5 -2.742 -2.420 -0.387 0.935 1.066 0.595
C6 18.496 21.340 7.172 0.377 -1.322 -0.186
O7 -18.869 -22.117 -7.613 -0.215 -2.104 -0.463
C8 -0.734 2.057 3.920 1.887 -1.546 -0.452
F9 0.020 -0.212 -0.416 2.696 -1.133 0.616
H10 -0.258 0.461 -0.356 -3.013 2.435 -1.738
H11 -0.062 1.460 4.527 -1.461 0.503 1.503
H12 -1.337 -1.910 -0.239 -1.768 -0.927 0.735
H13 -1.024 3.599 -0.451 0.295 1.702 0.125
H14 2.283 -0.395 -1.008 1.771 1.043 0.006
H15 0.407 0.366 1.369 1.079 1.193 1.622
H16 1.238 2.447 -3.188 2.162 -1.079 -1.289
H17 0.322 -3.333 0.083 2.029 -2.525 -0.655

N[C@@H]1C(=O)NC(=O)[C@@H]1O

Energy above the relaxed shape: 11.226 eV

atom Fx Fy Fz x y z
N1 9.011 -2.249 5.545 -1.728 -1.030 -0.398
C2 -12.429 -2.913 31.056 -0.419 -0.216 -0.935
C3 1.314 -9.441 -3.510 0.866 -0.855 -0.028
O4 -2.525 5.744 1.115 1.105 -2.215 -0.142
N5 -9.223 6.809 -5.722 1.935 -0.142 0.252
C6 -6.364 -11.230 -1.856 1.241 1.382 0.357
O7 6.014 9.493 4.031 1.786 2.199 0.814
C8 2.714 -3.591 -3.007 -0.400 1.191 0.218
O9 9.372 11.203 3.707 -1.144 0.881 1.327
H10 -5.636 0.285 -7.632 -2.114 -0.814 -1.159
H11 -1.722 2.840 -1.084 -1.276 -2.060 -0.264
H12 13.225 3.352 -23.157 0.030 -0.112 -1.571
H13 6.325 -2.079 5.456 2.587 -0.293 0.827
H14 -1.489 2.801 -0.875 -0.645 1.960 -0.399
H15 -8.587 -11.024 -4.066 -1.618 0.277 1.079

CC(C)[C@@H]1O[C@@H]1Cc1ccccc1

Energy above the relaxed shape: 0.362 eV

atom Fx Fy Fz x y z
C1 -0.079 -0.008 -0.046 -1.088 1.691 -1.315
C2 -4.502 -1.485 -3.658 -1.555 1.555 0.131
C3 -0.059 -0.020 -0.056 -2.735 2.476 0.422
C4 -0.102 -0.043 -0.090 -1.956 0.130 0.396
O5 -0.005 0.020 0.014 -2.198 -0.246 1.761
C6 -0.003 -0.009 -0.019 -1.124 -0.878 1.058
C7 0.003 0.024 -0.012 0.268 -0.630 1.579
C8 0.017 0.014 -0.027 1.308 -1.033 0.568
C9 -0.023 -0.019 0.021 2.028 -0.075 -0.144
C10 0.017 0.000 -0.010 2.961 -0.453 -1.104
C11 0.003 0.037 -0.008 3.184 -1.799 -1.368
C12 -0.006 -0.025 0.003 2.474 -2.764 -0.663
C13 -0.004 0.007 0.010 1.545 -2.382 0.298
H14 0.006 0.006 0.001 -0.793 2.718 -1.527
H15 0.013 -0.001 -0.020 -1.896 1.431 -2.000
H16 0.013 -0.013 -0.006 -0.242 1.038 -1.525
H17 4.737 1.522 3.864 -0.834 1.788 0.721
H18 -0.024 0.013 0.000 -3.568 2.248 -0.244
H19 0.004 0.000 -0.003 -2.459 3.519 0.270
H20 0.002 0.002 0.013 -3.076 2.353 1.448
H21 -0.005 -0.019 0.008 -2.718 -0.243 -0.285
H22 0.005 0.000 0.006 -1.325 -1.915 0.804
H23 -0.003 -0.001 0.011 0.393 -1.210 2.495
H24 -0.002 0.009 -0.005 0.380 0.419 1.846
H25 0.003 -0.004 -0.004 1.859 0.975 0.060
H26 -0.005 -0.007 0.004 3.514 0.304 -1.644
H27 -0.001 -0.004 0.003 3.909 -2.093 -2.114
H28 -0.003 0.010 0.005 2.646 -3.814 -0.857
H29 0.005 -0.006 0.000 1.001 -3.138 0.850